Conformers (computed, isolated molecules, atoms numbered as in the SMILES, hydrogens last, machine-learned potential, ±0.4 kJ/mol):

**CC(=O)NCC#CCNC(C)=O**

conformer: shape, ΔE (kJ/mol)
- 1: C1-C2-N4-C5 173°; C2-N4-C5-C6 -79°; C7-C8-N9-C10 -177°; C8-N9-C10-C11 180°, 0.0
- 2: C1-C2-N4-C5 179°; C2-N4-C5-C6 172°; C7-C8-N9-C10 86°; C8-N9-C10-C11 -171°, 0.1
- 3: C1-C2-N4-C5 -179°; C2-N4-C5-C6 177°; C7-C8-N9-C10 86°; C8-N9-C10-C11 -172°, 0.1
- 4: C1-C2-N4-C5 180°; C2-N4-C5-C6 179°; C7-C8-N9-C10 91°; C8-N9-C10-C11 -173°, 0.2
- 5: C1-C2-N4-C5 178°; C2-N4-C5-C6 169°; C7-C8-N9-C10 170°; C8-N9-C10-C11 178°, 1.7

**CC(=O)NCC#CCS**

- 1: C1-C2-N4-C5 179°; C2-N4-C5-C6 179°; C7-C8-S9-H18 59°, 0.0
- 2: C1-C2-N4-C5 -178°; C2-N4-C5-C6 -172°; C7-C8-S9-H18 60°, 0.1
- 3: C1-C2-N4-C5 178°; C2-N4-C5-C6 170°; C7-C8-S9-H18 60°, 0.7
- 4: C1-C2-N4-C5 178°; C2-N4-C5-C6 -178°; C7-C8-S9-H18 58°, 1.1
- 5: C1-C2-N4-C5 -180°; C2-N4-C5-C6 167°; C7-C8-S9-H18 58°, 1.8